Calculated geometry (gas phase, Å, at the energy minimum)

14
C6H5BrOS
H -1.49 0.62 1.57
C 0.05 -2.22 -1.04
C -0.68 0.92 0.92
C -0.28 2.26 0.70
C 0.09 0.02 0.23
C -0.07 -1.44 0.19
O 1.11 -2.22 -0.13
S 1.31 0.81 -0.69
C 0.78 2.35 -0.16
H -0.68 -1.86 0.98
Br -0.92 -3.85 -1.24
H 0.23 -1.75 -2.00
H 1.30 3.24 -0.49
H -0.75 3.12 1.15

Structure: Br[C@@H]1O[C@H]1c1cccs1

32
C11H11BN2O5S2
H -1.70 -3.08 -0.72
H -0.52 -2.63 1.40
H 0.99 -4.03 -1.78
C -0.65 3.17 1.05
O -1.77 -0.14 1.84
O 2.39 5.27 0.19
S 1.71 2.29 0.61
C -0.69 1.76 1.18
H 0.69 -2.27 -3.51
B 1.07 5.08 0.50
O 1.72 -0.73 1.73
H 2.66 6.18 0.05
C -0.70 -3.50 -0.56
O 0.13 6.04 0.62
C -0.89 -4.86 -0.04
C 0.61 3.61 0.74
H 1.03 -3.05 0.67
N -1.01 -5.94 0.37
C 0.04 -2.64 0.46
C 0.86 -0.32 0.99
S 1.20 -1.10 -1.54
C 0.18 -1.21 -0.03
O -2.93 1.68 1.61
H -1.50 3.81 1.20
C 0.18 -2.20 -2.55
N -1.89 1.05 1.57
C 0.51 1.13 0.96
H -0.80 -0.79 -0.28
H 0.43 6.94 0.48
H -0.56 -4.21 -2.59
C 0.02 -3.57 -1.92
H -0.79 -1.73 -2.71

Structure: N#C[C@@H]1CCS[C@H](C(=O)c2sc(B(O)O)cc2[N+](=O)[O-])C1

28
C11H8ClFN4O2S
S 2.17 2.89 2.57
H -3.08 -0.82 1.88
C 2.38 1.90 1.13
H -4.12 -0.55 -1.01
C -1.91 -1.80 0.39
H -3.92 -2.10 0.97
C -3.73 1.08 0.24
C 3.63 0.18 -1.60
C 1.42 -0.04 -0.24
N 0.27 0.86 1.62
N 0.55 -1.75 -1.51
H -3.35 1.47 1.18
H 4.01 -0.42 -2.42
C 1.70 -1.35 -1.94
F 2.31 -1.86 -2.98
N -0.75 0.02 1.45
C -3.75 -0.22 -0.05
C 1.33 0.86 0.83
Cl -4.30 2.29 -0.84
C -3.23 -1.26 0.90
C -0.73 -0.87 0.46
H 1.01 2.33 2.91
O -1.78 -2.92 -0.06
N 2.31 -0.34 -1.25
H 4.30 0.09 -0.75
H 3.56 1.22 -1.89
O 3.33 2.05 0.41
C 0.35 -0.94 -0.42

Structure: Cn1c(F)nc2c(C(=O)C/C=C/Cl)nnc(C(=O)S)c21

33
C13H15NO4
C 1.68 0.60 -0.34
H 1.11 -2.22 -2.30
C -0.48 -1.59 -0.98
H 2.23 -0.63 1.33
C -1.49 -2.11 -1.80
C 0.87 -1.48 -1.55
H -2.36 -1.06 1.82
O -5.29 -2.41 -0.31
H 0.65 1.93 3.04
H 2.90 1.24 2.84
H -1.25 -2.41 -2.81
H 2.39 2.40 1.60
H 0.06 4.23 -0.48
C 0.47 3.24 -0.32
O 2.24 1.74 -1.03
H -3.59 -2.61 -1.97
N -4.46 -1.94 0.45
C 1.55 2.91 -1.02
C -3.08 -1.82 -0.05
C -2.10 -1.34 0.81
C 1.80 -0.55 -1.29
H 2.02 3.60 -1.71
C -2.80 -2.22 -1.34
H -0.02 2.60 0.39
C 2.48 0.36 0.93
C -0.80 -1.23 0.34
O -4.69 -1.57 1.59
H 3.54 0.34 0.68
O 0.86 1.24 2.41
H 2.74 -0.60 -1.83
H -0.04 -0.87 1.01
C 2.22 1.40 2.00
H 0.64 0.80 -0.11

Structure: C=CO[C@@H](/C=C\c1ccc([N+](=O)[O-])cc1)CCO